**Calculated proton affinities (gas phase, 298.15 K, ±2 kJ/mol)**

**N#CN1CCCNCC1**

| ion formed | atom | proton affinity (kJ/mol) |
| --- | --- | --- |
| N#CN1CCC[NH2+]CC1 | N | 919.7 |
| [NH+]#CN1CCCNCC1 | N | 883.1 |
| N#C[NH+]1CCCNCC1 | N | 833.5 |

**N#CN1CCCOC1**

| ion formed | atom | proton affinity (kJ/mol) |
| --- | --- | --- |
| [NH+]#CN1CCCOC1 | N | 855.6 |
| N#C[NH+]1CCCOC1 | N | 799.2 |
| N#CN1CCC[OH+]C1 | O | 775.0 |

**N#CN1COC(OCC(C=NO)S(N)(=O)=O)C1**

| ion formed | atom | proton affinity (kJ/mol) |
| --- | --- | --- |
| N#CN1COC(OCC(C=[NH+]O)S(N)(=O)=O)C1 | N | 926.8 |
| N#C[NH+]1COC(OCC(C=NO)S(N)(=O)=O)C1 | N | 852.0 |
| N#CN1COC(OCC(C=NO)S(N)(=O)=[OH+])C1 | O | 851.4 |
| [NH+]#CN1COC(OCC(C=NO)S(N)(=O)=O)C1 | N | 840.5 |
| N#CN1C[OH+]C(OCC(C=NO)S(N)(=O)=O)C1 | O | 827.7 |